## Computed conformers (isolated molecules, atoms numbered as in the SMILES, hydrogens last, from a machine-learned potential, ±0.4 kJ/mol)

### NC[C@H](S)CF

conformer: shape, relative energy (kJ/mol)
- 1: H7-N1-C2-C3 -156°; N1-C2-C3-S4 65°; C2-C3-S4-H12 -46°; C2-C3-C5-F6 -54°, 0.00
- 2: H7-N1-C2-C3 66°; N1-C2-C3-S4 -64°; C2-C3-S4-H12 -61°; C2-C3-C5-F6 -59°, 3.29
- 3: H7-N1-C2-C3 -61°; N1-C2-C3-S4 -58°; C2-C3-S4-H12 -71°; C2-C3-C5-F6 63°, 5.97
- 4: H7-N1-C2-C3 170°; N1-C2-C3-S4 -62°; C2-C3-S4-H12 35°; C2-C3-C5-F6 -66°, 6.97
- 5: H7-N1-C2-C3 178°; N1-C2-C3-S4 70°; C2-C3-S4-H12 -169°; C2-C3-C5-F6 -174°, 7.63

### O/N=C/[C@]12CCC[C@H]1C2

- 1: H10-O1-N2-C3 -178°; N2-C3-C4-C5 -146°, 0.00
- 2: H10-O1-N2-C3 179°; N2-C3-C4-C5 144°, 3.26
- 3: H10-O1-N2-C3 -178°; N2-C3-C4-C5 -152°, 15.04
- 4: H10-O1-N2-C3 179°; N2-C3-C4-C5 147°, 17.74

### N#CC[C@H](Br)CC(N)=O

- 1: C2-C3-C4-Br5 70°; C3-C4-C6-C7 -64°; C4-C6-C7-N8 164°; C6-C7-N8-H15 -179°, 0.00
- 2: C2-C3-C4-Br5 -174°; C3-C4-C6-C7 63°; C4-C6-C7-N8 125°; C6-C7-N8-H15 -14°, 5.08
- 3: C2-C3-C4-Br5 -178°; C3-C4-C6-C7 -171°; C4-C6-C7-N8 -143°; C6-C7-N8-H15 178°, 5.56
- 4: C2-C3-C4-Br5 -63°; C3-C4-C6-C7 -68°; C4-C6-C7-N8 173°; C6-C7-N8-H15 5°, 7.23
- 5: C2-C3-C4-Br5 -65°; C3-C4-C6-C7 57°; C4-C6-C7-N8 110°; C6-C7-N8-H15 -171°, 8.52

### NC(=O)[C@H]1NCC[C@H]2[C@@H]1N[C@H]2/N=C\c1ccnnn1

- 1: H20-N1-C2-O3 -2°; N1-C2-C4-N5 15°; N10-C11-N12-C13 -39°; N12-C13-C14-C15 146°, 0.00
- 2: H20-N1-C2-O3 -179°; N1-C2-C4-N5 16°; N10-C11-N12-C13 173°; N12-C13-C14-C15 -174°, 4.33
- 3: H20-N1-C2-O3 -178°; N1-C2-C4-N5 15°; N10-C11-N12-C13 -17°; N12-C13-C14-C15 -70°, 6.36
- 4: H20-N1-C2-O3 0°; N1-C2-C4-N5 26°; N10-C11-N12-C13 -35°; N12-C13-C14-C15 142°, 7.53

### NC(=O)[C@H]1NCC[C@H]2[C@@H]1N[C@@H]2/N=C/c1ccnnn1

- 1: H20-N1-C2-O3 0°; N1-C2-C4-N5 25°; N10-C11-N12-C13 135°; N12-C13-C14-C15 2°, 0.00
- 2: H20-N1-C2-O3 3°; N1-C2-C4-N5 -16°; N10-C11-N12-C13 7°; N12-C13-C14-C15 -1°, 4.41
- 3: H20-N1-C2-O3 170°; N1-C2-C4-N5 -168°; N10-C11-N12-C13 138°; N12-C13-C14-C15 0°; hydrogen bond N1-H···N10 2.26 Å, 10.73
- 4: H20-N1-C2-O3 178°; N1-C2-C4-N5 25°; N10-C11-N12-C13 130°; N12-C13-C14-C15 2°, 13.13

### NC(=O)[C@H]1NCC[C@H]2[C@@H]1N[C@@H]2/N=C\c1ccnnn1

- 1: H20-N1-C2-O3 169°; N1-C2-C4-N5 -22°; N10-C11-N12-C13 -20°; N12-C13-C14-C15 111°, 0.00
- 2: H20-N1-C2-O3 -3°; N1-C2-C4-N5 17°; N10-C11-N12-C13 -161°; N12-C13-C14-C15 -28°, 0.40
- 3: H20-N1-C2-O3 -4°; N1-C2-C4-N5 14°; N10-C11-N12-C13 -20°; N12-C13-C14-C15 110°, 0.53
- 4: H20-N1-C2-O3 168°; N1-C2-C4-N5 -167°; N10-C11-N12-C13 169°; N12-C13-C14-C15 -164°, 2.40
- 5: H20-N1-C2-O3 7°; N1-C2-C4-N5 -22°; N10-C11-N12-C13 174°; N12-C13-C14-C15 -167°, 6.33